# Bonds broken and formed, computed (isolated molecules, 298.15 K, bond dissociation enthalpies in kJ/mol, ±2 kJ/mol)

c1nnc2ncsc2n1 + CCl -> C + Clc1nnc2ncsc2n1
Broken: H-C in c1nnc2ncsc2n1 467.0, C-Cl in CCl 349.7
Formed: H-C in C 438.0, C-Cl in Clc1nnc2ncsc2n1 393.0
ΔH = 816.7 - 831.0 = -14.3 kJ/mol

c1nnc2nocc2n1 + ClCl -> Cl + Clc1onc2nncnc12
Broken: H-C in c1nnc2nocc2n1 499.7, Cl-Cl in ClCl 242.0
Formed: H-Cl in Cl 431.1, C-Cl in Clc1onc2nncnc12 415.3
ΔH = 741.7 - 846.4 = -104.7 kJ/mol

c1nnc2nscc2n1 + Cl -> Clc1nnc2nscc2n1 + [H][H]
Broken: C-H in c1nnc2nscc2n1 464.5, Cl-H in Cl 431.1
Formed: C-Cl in Clc1nnc2nscc2n1 392.7, H-H in [H][H] 435.4
ΔH = 895.6 - 828.1 = 67.5 kJ/mol

c1nnc2oncc2n1 + Cl -> Clc1nnc2oncc2n1 + [H][H]
Broken: C-H in c1nnc2oncc2n1 469.5, Cl-H in Cl 431.1
Formed: C-Cl in Clc1nnc2oncc2n1 392.2, H-H in [H][H] 435.4
ΔH = 900.6 - 827.6 = 73.0 kJ/mol